**Reaction energies, calculated (isolated molecules, 298.15 K, ±0.8 kcal/mol)**

| reaction | heat of reaction (kcal/mol) |
| --- | --- |
| Fc1ccc(-c2ccccc2)nn1 + nitric acid, O[N+](=O)[O-] ⇌ O=[N+]([O-])c1ccccc1-c1ccc(F)nn1 + water, O | -25.5 |
| C=CC(C)CC[N+](=O)[O-] + hydrogen, [H][H] ⇌ CCC(C)CC[N+](=O)[O-] | -29.0 |
| FC(F)(F)c1ncccc1C1CC1 + methane, C ⇌ Cc1ncccc1C1CC1 + fluoroform, FC(F)F | 0.9 |
| CC(=CCc1ccccc1)C(C)(C)C + hydrogen chloride, Cl ⇌ CC(C)(C)C(C)(Cl)CCc1ccccc1 | -15.1 |